Enthalpies of isomers of C11H11NS2, calculated (isolated molecules, 298.15 K, machine-learned potential, ±1 kJ/mol)

isomer: ΔH relative to the lowest isomer listed (kJ/mol)
C=C[C@H](S/C=C\CC#N)c1cccs1: 0
C=C[C@H](S/C=C/CC#N)c1cccs1: 2